**Enthalpies of isomers, computed (gas phase, 298.15 K)**

C11H11FN2 (±0.03 eV)

| isomer | enthalpy above the lowest of these (eV) |
| --- | --- |
| CN(/C=C/c1ccc(F)cc1)CC#N | 0.845 |
| Cc1ccc(-c2cc(CF)n[nH]2)cc1 | 0.000 |

C7H13NO4 (±0.02 eV)

| isomer | enthalpy above the lowest of these (eV) |
| --- | --- |
| C=CCCC(OC)(OC)[N+](=O)[O-] | 4.928 |
| O=[N+]([O-])C[C@H](O)[C@H](O)C1CCC1 | 4.378 |
| COC[C@H](NCC(C)=O)C(=O)O | 1.282 |
| NCCC(=O)OC(=O)CCCO | 0.611 |
| CC(C)COC(=O)[C@H](N)C(=O)O | 0.090 |
| C[C@H](CCO)OC(=O)CC(N)=O | 0.067 |
| CC(=O)CC(O)(O)CNC(C)=O | 0.010 |
| CC(C)COC(=O)OCC(N)=O | 0.000 |

C11H12FN5O3 (±0.04 eV)

| isomer | enthalpy above the lowest of these (eV) |
| --- | --- |
| NCc1ncc(N(CCO)C(=O)c2cnnc(F)c2)o1 | 0.907 |
| CC[C@H](F)Oc1cc(OC(=O)n2cccn2)c(N)nn1 | 0.443 |
| Nc1cc([C@H](CCO)NC(=O)c2ncco2)nnc1F | 0.000 |

C9H13NOS (±0.02 eV)

| isomer | enthalpy above the lowest of these (eV) |
| --- | --- |
| CN(C)[C@H](C=O)Cc1cccs1 | 0.436 |
| CO[C@]1(S)Cc2cc(C)[nH]c2C1 | 0.117 |
| CN(C)c1cc(S)ccc1CO | 0.000 |

C5H6N2O3 (±0.02 eV)

| isomer | enthalpy above the lowest of these (eV) |
| --- | --- |
| COc1ccc([N+](=O)[O-])[nH]1 | 4.377 |
| C#CN(NC(C)=O)C(=O)O | 3.008 |
| N#CCN(C(=O)O)[C@H]1CO1 | 2.041 |
| CC#CN(C(N)=O)C(=O)O | 1.317 |
| CC(=O)CN(C#N)C(=O)O | 1.056 |
| CC(=O)N(CC#N)C(=O)O | 0.362 |
| COc1cc(=O)[nH]c(=O)[nH]1 | 0.152 |
| O=c1cc(CO)[nH]c(=O)[nH]1 | 0.000 |

C9H13F3N2O4S (±0.013 eV)

| isomer | enthalpy above the lowest of these (eV) |
| --- | --- |
| N#C[C@]1(O)CS[C@](N)(CO)[C@H](OC(F)(F)F)[C@@H]1CO | 0.142 |
| N#C[C@]1(O)CS[C@](N)(CO)[C@@H](OC(F)(F)F)[C@H]1CO | 0.132 |
| N#C[C@]1(O)CS[C@@](N)(CO)[C@H](OC(F)(F)F)[C@@H]1CO | 0.057 |
| N#C[C@]1(O)CS[C@](N)(CO)[C@@H](OC(F)(F)F)[C@@H]1CO | 0.000 |